# Computed binding of pairs of molecules (isolated molecules, best geometry found, against the relaxed molecules far apart, machine-learned potential, ±0.1 kcal/mol)

pair: interaction energy (kcal/mol)
- hydrogen bromide (Br) with hydrogen ([H][H]): -0.5
- methane (C) with furan (c1ccoc1): -1.3
- PC[C@@H]1CO1 with methane (C): -1.6
- hydrogen bromide (Br) with thiophene (c1ccsc1): -3.8
- hydrogen sulfide (S) with dimethyl sulfoxide (CS(C)=O): -5.4
- O=CC[C@@H](O)Cl with dimethyl sulfide (CSC): -6.5
- C=C[SiH2]OC with hydrogen fluoride (F): -9.4
- N-methylacetamide (CNC(C)=O) with phenol (Oc1ccccc1): -11.4

4
Br and [H][H], interaction energy -0.5 kcal/mol
Br -1.5867 -1.2866 -0.9810
H -0.5448 -0.5649 -0.3516
H 0.8432 1.2041 0.5626
H 1.2883 0.6473 0.7700

14
C and c1ccoc1, interaction energy -1.3 kcal/mol
C -1.7909 1.5186 -0.4164
H -2.1114 1.9559 0.5249
H -1.0905 2.1894 -0.9057
H -1.3050 0.5654 -0.2278
H -2.6546 1.3673 -1.0577
C 0.5148 -1.7490 0.2847
C 1.2460 -1.0635 -0.7386
C 1.6395 0.1117 -0.1922
O 1.2109 0.2118 1.0932
C 0.5276 -0.9308 1.3643
H 0.0461 -2.7144 0.2223
H 1.4471 -1.3999 -1.7395
H 2.2020 0.9466 -0.5652
H 0.1185 -1.0090 2.3539

17
PC[C@@H]1CO1 and C, interaction energy -1.6 kcal/mol
P -1.1110 0.4309 3.0401
C 0.3232 -0.3375 2.1550
C 0.2676 -0.2130 0.6640
C -0.3186 -1.2623 -0.1631
O 1.1032 -1.1038 -0.0822
H -1.0788 1.6763 2.3713
H -2.1259 -0.0839 2.2009
H 0.3660 -1.3913 2.4328
H 1.2307 0.1302 2.5406
H 0.2564 0.8000 0.2735
H -0.7492 -1.0146 -1.1246
H -0.7026 -2.1540 0.3182
C 0.5090 0.9040 -2.9232
H -0.2743 1.4664 -2.4210
H 1.1077 0.3687 -2.1910
H 0.0571 0.1938 -3.6105
H 1.1396 1.5902 -3.4807